**Effects of one substituent (computed, isolated molecules, 298.15 K, from a machine-learned potential, ±1.9 kJ/mol)**

**Bond dissociation enthalpy**

substituent	molecule	product	bond dissociation enthalpy (kJ/mol)
methylthio	CSC(C[SiH3])OC(C)=O	CSC([O])C[SiH3] + C[C]=O	398.5
dihydroxyboryl	CC(=O)OC(C[SiH3])B(O)O	C[C]=O + [O]C(C[SiH3])B(O)O	401.5
mercapto	CC(=O)OC(S)C[SiH3]	C[C]=O + [O]C(S)C[SiH3]	409.8
2-oxopropyl	CC(=O)CC(C[SiH3])OC(C)=O	CC(=O)CC([O])C[SiH3] + C[C]=O	419.8
isopropyl	CC(=O)OC(C[SiH3])C(C)C	C[C]=O + CC(C)C([O])C[SiH3]	421.2
cyano	CC(=O)OC(C#N)C[SiH3]	C[C]=O + N#CC([O])C[SiH3]	421.8
H	CC(=O)OCC[SiH3]	C[C]=O + [O]CC[SiH3]	423.5

substituent	molecule	product	bond dissociation enthalpy (kJ/mol)
acetamido	CC(=O)NC=C=CC=O	CC(=O)NC=C=[C]C=O + [H]	361.0
4-(trifluoromethyl)phenyl	O=CC=C=Cc1ccc(C(F)(F)F)cc1	O=C[C]=C=Cc1ccc(C(F)(F)F)cc1 + [H]	362.6
fluoro	O=CC=C=CF	O=C[C]=C=CF + [H]	375.9
aminomethyl	NCC=C=CC=O	NCC=C=[C]C=O + [H]	384.9
methyl	CC=C=CC=O	CC=C=[C]C=O + [H]	384.9
H	C=C=CC=O	C=C=[C]C=O + [H]	390.6

**Hydrogenation of the C=O bond with [H][H]**

substituent	molecule	product	reaction enthalpy (kJ/mol)
nitro	COCC(=O)C[N+](=O)[O-]	COCC(O)C[N+](=O)[O-]	-86.4
fluoro	COCC(=O)CF	COCC(O)CF	-86.2
bromo	COCC(=O)CBr	COCC(O)CBr	-83.7
cyano	COCC(=O)CC#N	COCC(O)CC#N	-83.7
methoxy	COCC(=O)COC	COCC(O)COC	-81.8
carboxy	COCC(=O)CC(=O)O	COCC(O)CC(=O)O	-79.6
carbamoyl	COCC(=O)CC(N)=O	COCC(O)CC(N)=O	-79.0
oxiranyl	COCC(=O)CC1CO1	COCC(O)CC1CO1	-77.7
acetoxy	COCC(=O)COC(C)=O	COCC(O)COC(C)=O	-76.7
acetamido	COCC(=O)CNC(C)=O	COCC(O)CNC(C)=O	-75.9
cyclopropyl	COCC(=O)CC1CC1	COCC(O)CC1CC1	-74.7
vinyl	C=CCC(=O)COC	C=CCC(O)COC	-74.4
amino	COCC(=O)CN	COCC(O)CN	-73.3
phenyl	COCC(=O)Cc1ccccc1	COCC(O)Cc1ccccc1	-73.3
hydroxy	COCC(=O)CO	COCC(O)CO	-71.6
ethyl	CCCC(=O)COC	CCCC(O)COC	-71.1
methylthio	COCC(=O)CSC	COCC(O)CSC	-71.0
isopropyl	COCC(=O)CC(C)C	COCC(O)CC(C)C	-70.6
methyl	CCC(=O)COC	CCC(O)COC	-70.3
tert-butyl	COCC(=O)CC(C)(C)C	COCC(O)CC(C)(C)C	-68.8